Torsional energies, computed (isolated molecules, the rest relaxed at each angle, atoms numbered as in the SMILES, hydrogens last, machine-learned potential, ±0.4 kJ/mol)

F/C=C/CBr

C2-C3-C4-Br5 angle (degrees),energy (kJ/mol)
0,6
60,11
120,0
180,17
240,0
300,11

C=CC(=O)CCl

C2-C3-C5-Cl6 angle (degrees),energy (kJ/mol)
0,3
60,0
120,11
180,4
240,11
300,0

C[SiH2]c1ccc(Cl)cc1

C1-Si2-C3-C4 angle (degrees),energy (kJ/mol)
0,1
60,0
120,0
180,1
240,0
300,0